# Calculated tautomeric equilibria (gas phase, 298.15 K, from a machine-learned potential, ±3 kJ/mol)

tautomer A: tautomer B; ΔH (A to B) (kJ/mol); ΔG (A to B) (kJ/mol)
CCCNC(=O)c1cccc(Cl)c1: CCCN=C(O)c1cccc(Cl)c1; 55; 56
CCCNC(=O)c1cccc(F)c1: CCCN=C(O)c1cccc(F)c1; 55; 56
CCCNC(=O)c1cccc(N(C)C)c1: CCCN=C(O)c1cccc(N(C)C)c1; 60; 61
CCCNC(=O)c1cccc(N)c1: CCCN=C(O)c1cccc(N)c1; 58; 58
CCCNC(=O)c1cccc(NC(C)=O)c1: C=C(O)Nc1cccc(C(O)=NCCC)c1; 161; 162
CCCNC(=O)c1cccc(NC(C)=O)c1: CCCN=C(O)c1cccc(NC(C)=O)c1; 58; 58
CCCNC(=O)c1cccc(NC(C)=O)c1: CCCN=C(O)c1cccc(N=C(C)O)c1; 104; 105
CCCNC(=O)c1cccc(NC(C)=O)c1: C=C(O)Nc1cccc(C(=O)NCCC)c1; 103; 105
CCCNC(=O)c1cccc(OC)c1: CCCN=C(O)c1cccc(OC)c1; 57; 57